Calculated positions (Å) and forces (eV/Å, ±0.009), distorted molecules. Atoms in the order of the SMILES, hydrogens last

# C#CC/C=C/[C@H]([SiH3])OC=C

Energy above the relaxed shape: 0.273 eV

atom x y z Fx Fy Fz
C1 -0.396 -3.117 -2.452 -0.019 0.007 -0.068
C2 0.287 -2.741 -1.538 0.372 0.102 0.430
C3 1.128 -2.296 -0.420 -0.143 -0.097 0.200
C4 0.842 -0.880 0.036 0.457 -0.922 0.792
C5 -0.102 -0.097 -0.431 -0.588 -0.180 -1.153
C6 -0.355 1.295 -0.022 -0.507 -0.194 1.677
Si7 0.242 2.511 -1.270 -0.360 1.317 -1.083
O8 0.309 1.634 1.212 0.665 0.340 -0.982
C9 -0.230 1.209 2.358 2.748 2.275 1.665
C10 -1.250 0.453 2.567 -2.477 -1.928 0.067
H11 -0.974 -3.453 -3.268 -0.171 -0.079 -0.186
H12 0.978 -3.003 0.439 0.329 0.603 -0.711
H13 2.184 -2.324 -0.740 -0.342 -0.262 0.248
H14 1.404 -0.557 0.898 0.300 0.091 0.016
H15 -0.703 -0.468 -1.257 -0.075 0.102 -0.029
H16 -1.418 1.434 0.195 -0.223 0.023 -0.420
H17 1.696 2.404 -1.410 0.150 -0.047 0.015
H18 -0.141 3.923 -0.873 0.190 -0.662 -0.103
H19 -0.424 2.223 -2.598 0.287 0.028 0.548
H20 0.350 1.667 3.215 -0.753 -0.650 -1.060
H21 -1.812 -0.019 1.771 0.054 0.059 0.016
H22 -1.576 0.233 3.568 0.105 0.074 0.125

# CC(=O)C(=C=O)CCCl

Energy above the relaxed shape: 0.558 eV

atom x y z Fx Fy Fz
C1 0.748 1.080 2.110 0.222 -0.553 -0.069
C2 -0.226 0.354 1.221 7.293 -0.619 -1.788
O3 -1.332 0.209 1.457 -6.955 -0.457 1.444
C4 0.379 -0.353 0.031 -0.102 0.553 0.169
C5 1.670 -0.194 -0.243 -4.343 -0.639 0.871
O6 2.778 -0.152 -0.404 4.173 0.426 -0.737
C7 -0.516 -1.125 -0.901 -0.102 0.056 0.127
C8 -1.312 -0.198 -1.813 -1.221 -0.794 0.380
Cl9 -0.218 0.624 -2.936 -0.066 0.231 -0.108
H10 1.240 1.825 1.541 0.518 0.937 -0.648
H11 1.557 0.439 2.498 -0.628 0.026 -0.014
H12 0.186 1.559 2.874 -0.226 0.257 0.870
H13 -1.239 -1.695 -0.302 0.211 0.121 -0.051
H14 0.077 -1.820 -1.481 0.012 -0.216 -0.193
H15 -1.814 0.529 -1.121 0.249 -0.432 -1.158
H16 -2.059 -0.809 -2.430 0.964 1.103 0.904

# COC[C@](O)(CCl)OC

Energy above the relaxed shape: 4.821 eV

atom x y z Fx Fy Fz
C1 1.416 2.245 0.345 0.490 -0.802 1.184
O2 0.360 1.735 1.150 1.002 -0.516 -0.084
C3 0.488 0.290 1.223 0.514 0.949 3.114
C4 -0.568 -0.222 0.310 11.894 -12.460 -1.236
O5 -1.626 0.230 0.194 -11.158 11.788 0.671
C6 -0.923 -1.835 0.708 3.086 0.959 -8.556
Cl7 0.590 -2.911 0.779 -1.464 0.843 -0.159
O8 0.133 -0.386 -0.991 3.914 1.449 1.276
C9 -0.377 -0.873 -2.153 -5.541 5.291 1.587
H10 1.379 3.284 0.321 -0.437 1.743 -0.155
H11 1.376 1.799 -0.588 -0.319 -0.518 -2.157
H12 2.402 1.978 0.711 0.085 -0.151 0.669
H13 1.580 -0.146 1.216 -2.287 1.014 -0.856
H14 0.159 0.110 2.294 0.119 -0.207 -1.140
H15 -1.395 1.348 0.405 -1.253 -3.503 -0.907
H16 -1.289 -1.785 1.584 -3.039 -0.311 6.145
H17 -1.648 -2.102 -0.224 1.723 0.065 2.683
H18 -0.027 -0.409 -3.047 0.722 0.230 -0.297
H19 -1.524 -0.475 -2.008 1.750 -0.976 -1.413
H20 -0.498 -1.849 -2.179 0.197 -4.886 -0.369

# COC(=O)[C@H](F)CS(C)(=O)=O

Energy above the relaxed shape: 3.393 eV

atom x y z Fx Fy Fz
C1 -1.032 -2.551 -1.213 -4.579 4.398 -7.912
O2 -1.110 -1.028 -1.336 -1.073 -1.414 0.304
C3 0.077 -0.479 -1.281 -1.338 1.714 0.815
O4 1.090 -1.094 -1.289 1.619 0.145 -0.124
C5 -0.145 1.188 -1.058 -1.303 -7.872 -1.982
F6 1.038 1.626 -1.242 3.692 2.811 -0.116
C7 -0.692 1.341 0.280 -2.947 4.815 0.333
S8 -0.053 0.632 1.719 7.570 -5.260 -9.425
C9 1.781 0.981 1.593 -2.846 -3.671 -2.805
O10 -0.485 1.190 2.812 -4.831 6.292 10.371
O11 -0.245 -0.764 1.578 -0.123 -1.347 -0.493
H12 -0.410 -2.767 -2.039 0.353 -1.179 -0.570
H13 -0.697 -2.723 -0.376 3.771 -1.934 8.368
H14 -2.088 -2.822 -1.273 0.413 -0.232 -0.383
H15 -0.760 1.311 -1.937 -0.751 1.142 0.323
H16 -0.583 2.512 0.300 -0.447 -1.701 1.128
H17 -1.813 1.136 0.396 1.476 0.188 -0.611
H18 2.139 0.354 0.725 -0.191 0.934 0.934
H19 2.135 0.625 2.479 1.046 -1.142 2.400
H20 1.954 1.970 1.526 0.492 3.313 -0.557

# O=C1N[C@H](c2ccc(Cl)cc2)[C@@H]1C1CCC1

Energy above the relaxed shape: 11.978 eV

atom x y z Fx Fy Fz
O1 1.087 0.090 3.423 0.022 -1.004 1.217
C2 0.887 0.565 2.342 12.627 -13.173 4.656
N3 0.214 1.403 1.972 -13.301 16.128 -0.186
C4 0.600 1.651 0.730 -2.120 -2.861 -9.039
C5 -0.515 1.249 -0.406 -2.633 4.704 0.093
C6 -2.007 1.186 -0.161 10.251 -0.200 11.401
C7 -2.851 0.817 -0.986 -7.882 -2.802 1.558
C8 -2.480 0.835 -2.208 -1.328 1.269 -9.350
Cl9 -3.784 0.760 -3.619 1.165 -0.579 1.692
C10 -1.370 1.436 -2.688 2.767 0.261 4.770
C11 -0.309 1.796 -1.682 -5.465 -4.266 0.021
C12 1.529 0.451 0.817 4.257 3.502 4.659
C13 1.563 -0.783 0.275 -9.174 -2.504 -9.049
C14 0.042 -1.678 0.361 1.663 3.305 6.999
C15 0.766 -2.894 0.342 3.594 -2.514 1.136
C16 1.967 -2.067 0.664 9.882 -0.321 4.828
H17 -0.344 2.051 2.587 0.546 -1.086 -0.790
H18 0.978 2.506 0.213 0.649 1.218 1.307
H19 -2.129 0.964 1.040 -0.409 0.806 -2.959
H20 -3.740 0.436 -0.497 -0.601 0.173 -1.138
H21 -1.150 1.404 -3.666 0.565 0.487 -3.296
H22 0.614 1.916 -1.992 4.391 1.360 -1.786
H23 2.630 0.695 0.656 -0.796 0.973 1.235
H24 1.482 -0.622 -0.959 0.875 -0.613 2.488
H25 -0.482 -1.444 1.393 1.322 -0.488 -1.582
H26 -0.665 -1.639 -0.252 -5.787 1.147 -5.659
H27 0.590 -3.863 0.813 -0.464 0.620 0.929
H28 1.073 -3.233 -0.587 -0.313 -0.347 -2.684
H29 2.389 -1.768 1.850 -1.671 -1.820 -2.547
H30 3.119 -2.114 0.170 -2.631 -1.375 1.077

# C#C/C=C\C(=O)CCC

Energy above the relaxed shape: 1.385 eV

atom x y z Fx Fy Fz
C1 -2.986 1.039 0.258 4.725 -4.473 6.314
C2 -2.292 0.384 1.105 -3.043 3.093 -3.711
C3 -1.707 -0.273 2.193 3.074 -2.097 0.509
C4 -0.433 -0.868 2.299 -2.109 4.019 -6.157
C5 0.675 -0.759 1.155 -0.420 -1.350 2.905
O6 1.756 -1.271 1.465 -1.251 0.883 -0.847
C7 0.375 -0.137 -0.177 1.820 2.295 2.746
C8 1.572 -0.162 -1.032 0.842 -0.037 -0.758
C9 1.258 0.483 -2.342 1.917 0.870 -3.190
H10 -3.444 1.464 -0.505 -1.795 1.708 -2.900
H11 -2.341 -0.485 3.016 -0.687 0.146 0.694
H12 -0.104 -1.349 3.101 1.033 -1.931 3.373
H13 -0.498 -0.520 -0.543 -2.063 -1.342 -1.349
H14 0.122 0.931 -0.004 -0.040 -0.416 0.243
H15 2.485 0.298 -0.536 -1.291 -0.550 -0.588
H16 1.785 -1.179 -1.255 0.666 -1.021 0.100
H17 2.190 0.450 -3.056 -1.447 -0.051 1.335
H18 0.457 0.061 -3.016 0.492 0.230 1.323
H19 1.111 1.556 -2.218 -0.423 0.023 -0.044

# CSCOCOCc1ccc(N)cc1

Energy above the relaxed shape: 4.142 eV

atom x y z Fx Fy Fz
C1 0.628 3.972 -3.142 -4.563 -3.467 3.147
S2 1.512 3.976 -1.600 0.518 -0.255 0.470
C3 0.258 3.126 -0.541 2.084 8.759 4.245
O4 0.010 1.917 -0.733 -0.606 -5.828 -1.791
C5 1.135 0.978 -0.463 -4.146 1.215 3.801
O6 1.291 1.007 0.971 -0.952 -0.583 -0.887
C7 0.069 0.536 1.668 2.876 -0.034 2.714
C8 -0.146 -0.930 1.396 -7.866 5.429 -1.263
C9 -1.478 -1.282 0.937 2.876 1.303 -1.425
C10 -1.617 -2.571 0.514 -4.031 1.484 -1.291
C11 -0.715 -3.518 0.705 2.141 -4.772 1.489
N12 -1.031 -4.947 0.599 0.391 -1.007 -4.749
C13 0.466 -3.185 1.358 -0.268 -4.086 -0.288
C14 0.619 -1.907 1.665 7.871 -1.015 2.662
H15 0.223 2.845 -3.302 1.007 2.636 -0.048
H16 1.197 4.296 -3.889 2.299 1.166 -3.107
H17 -0.271 4.614 -2.985 0.605 -0.419 -0.508
H18 -0.623 3.871 -0.530 0.739 -1.693 -0.322
H19 0.767 3.392 0.589 -1.136 -0.840 -2.617
H20 2.012 1.353 -0.844 1.903 0.343 -1.299
H21 0.605 0.109 -0.781 0.810 -1.101 -0.517
H22 0.357 0.670 2.812 -0.351 -0.257 -2.264
H23 -0.790 1.193 1.557 0.007 -0.238 -0.718
H24 -2.100 -0.539 0.436 -0.180 0.042 0.870
H25 -2.552 -2.747 -0.021 0.187 -0.559 0.151
H26 -1.670 -5.113 -0.376 2.090 0.621 3.450
H27 -0.110 -5.526 0.341 -2.489 1.806 0.817
H28 1.211 -3.977 1.705 -1.143 1.233 -0.743
H29 1.628 -1.675 2.069 -0.670 0.113 0.020

# ClCCCCBr

Energy above the relaxed shape: 0.297 eV

atom x y z Fx Fy Fz
Cl1 -2.521 -0.053 -0.546 0.112 -0.056 0.004
C2 -0.917 0.234 -1.293 -0.212 1.134 0.058
C3 0.157 -0.618 -0.731 -1.381 -4.737 -1.113
C4 0.330 -0.663 0.750 0.212 0.758 0.624
C5 0.557 0.722 1.313 0.101 0.049 0.427
Br6 2.116 1.593 0.522 -0.005 0.003 0.028
H7 -1.053 0.111 -2.362 0.108 -0.099 0.056
H8 -0.663 1.271 -1.089 -0.280 0.222 -0.145
H9 -0.134 -1.739 -1.044 0.600 2.107 0.574
H10 1.068 -0.474 -1.262 0.780 0.556 -0.269
H11 -0.560 -1.058 1.248 -0.015 0.003 -0.147
H12 1.165 -1.308 1.023 -0.001 -0.001 -0.115
H13 -0.276 1.391 1.124 -0.019 -0.001 -0.010
H14 0.758 0.695 2.378 -0.001 0.062 0.028